**Geometry and vibrations, computed (isolated molecules, Å, at the energy minimum)**

**N[C@@](O)(S)CC=O, C3H7NO2S**

14
C3H7NO2S
H 1.31 -0.25 -1.18
H -2.04 -1.58 -1.19
N 0.00 1.65 -0.01
H -0.30 1.61 -0.97
C -1.15 -0.93 -1.09
S 0.95 0.56 2.16
O 1.58 -0.16 -0.26
H 0.77 2.30 0.06
H -1.57 -0.28 0.88
C -0.71 -0.64 0.32
H -0.42 -1.60 0.77
O -0.59 -0.52 -2.08
H 1.74 -0.51 2.17
C 0.45 0.35 0.42

Frequencies (harmonic, cm-1): 99, 162, 189, 237, 271, 321, 375, 397, 420, 466, 514, 612, 727, 835, 863, 877, 900, 963, 1006, 1123, 1177, 1269, 1281, 1341, 1416, 1417, 1441, 1661, 1763, 2716, 2956, 3052, 3101, 3503, 3592, 3745
Zero-point energy: 280 kJ/mol
Entropy at 298.15 K (vibrations below 60 cm^-1 counted as 60): 365.8 J/(mol K)
Rotational constants (GHz): 4.323, 1.401, 1.349

**N[C@@](O)(S)CF, C2H6FNOS**

12
C2H6FNOS
C 0.25 -0.11 0.20
O 0.42 1.05 0.98
H -1.44 -0.95 0.92
H 2.47 0.44 -0.31
S 1.91 -0.77 -0.17
H -0.43 1.49 1.01
N -0.46 -1.18 0.84
F -1.69 0.78 -0.78
H 0.12 0.99 -1.64
H -0.61 -0.65 -1.71
C -0.45 0.24 -1.10
H -0.09 -1.33 1.77

Frequencies (harmonic, cm-1): 136, 207, 270, 289, 330, 365, 381, 418, 432, 516, 767, 835, 892, 934, 981, 1032, 1129, 1204, 1280, 1298, 1358, 1428, 1497, 1655, 2715, 3096, 3170, 3510, 3604, 3781
Zero-point energy: 236 kJ/mol
Entropy at 298.15 K (vibrations below 60 cm^-1 counted as 60): 344.2 J/(mol K)
Rotational constants (GHz): 4.544, 1.945, 1.883

**N[C@@](O)(S)Cc1ccco1, C6H9NO2S**

19
C6H9NO2S
C 0.20 -1.57 -0.42
C 1.06 2.36 1.00
O 0.86 1.01 1.04
H -0.91 -1.06 1.32
H 1.70 -0.74 0.50
H -0.70 -1.00 -2.55
H -0.07 4.04 0.22
C -0.77 -0.64 0.32
H 0.23 -3.48 -1.03
S 0.57 -0.98 -2.12
H -1.82 2.06 -0.52
N -0.38 -2.87 -0.50
O 1.45 -1.63 0.24
C -0.89 1.95 0.00
H 1.97 2.71 1.45
H -1.74 -0.67 -0.19
C 0.03 2.98 0.38
H -0.46 -3.25 0.44
C -0.34 0.77 0.42

Frequencies (harmonic, cm-1): 40, 74, 137, 220, 234, 276, 318, 345, 360, 377, 412, 477, 545, 607, 614, 670, 742, 772, 821, 859, 880, 891, 894, 902, 944, 978, 1032, 1082, 1122, 1140, 1178, 1220, 1244, 1276, 1307, 1349, 1414, 1426, 1464, 1556, 1653, 1654, 2702, 3031, 3126, 3260, 3271, 3296, 3486, 3582, 3765
Zero-point energy: 389 kJ/mol
Entropy at 298.15 K (vibrations below 60 cm^-1 counted as 60): 410.3 J/(mol K)
Rotational constants (GHz): 2.253, 0.753, 0.712

**N[C@@](O)([SiH3])C[C@@H]1CO1, C4H11NO2Si**

19
C4H11NO2Si
H -1.97 -0.59 0.21
O 0.04 -0.92 -1.50
H 0.31 1.43 0.89
H 2.24 -1.31 1.78
Si -0.15 1.69 -1.99
N -1.79 0.21 -0.39
C 0.48 0.43 0.47
C 0.18 -0.58 1.54
O 0.32 -1.96 1.15
H -0.70 -0.40 2.14
C 1.22 -1.43 2.12
H -2.36 0.08 -1.21
H 1.53 0.36 0.17
H 1.10 -1.83 3.12
H -1.09 1.53 -3.11
C -0.39 0.25 -0.78
H 0.20 -1.62 -0.85
H -0.41 2.97 -1.29
H 1.24 1.68 -2.49

Frequencies (harmonic, cm-1): 56, 108, 138, 153, 216, 235, 347, 349, 356, 402, 430, 501, 521, 642, 649, 746, 779, 861, 876, 888, 932, 941, 955, 964, 981, 1027, 1101, 1131, 1165, 1190, 1200, 1241, 1285, 1292, 1327, 1426, 1449, 1477, 1532, 1678, 2253, 2259, 2268, 3050, 3102, 3119, 3146, 3216, 3478, 3565, 3737
Zero-point energy: 399 kJ/mol
Entropy at 298.15 K (vibrations below 60 cm^-1 counted as 60): 401.5 J/(mol K)
Rotational constants (GHz): 3.572, 0.973, 0.948

**N[C@@](O)([SiH3])CCC(=O)O, C4H11NO3Si**

20
C4H11NO3Si
H 1.46 -0.66 -2.20
H 0.63 -2.93 1.10
C 0.18 1.01 1.14
O -0.36 2.52 -0.68
O -1.02 -0.21 -1.17
C -0.46 2.20 0.49
C 0.99 0.15 0.18
H 0.82 1.40 1.94
H -0.61 0.44 1.63
H 0.50 -1.97 -2.30
H -1.11 -3.27 -0.54
H -1.50 -1.85 1.37
C 0.15 -0.84 -0.64
Si -0.49 -2.30 0.39
N 1.03 -1.39 -1.66
H -1.53 3.67 0.87
H 1.75 -0.41 0.72
O -1.16 2.93 1.37
H -0.78 0.67 -1.49
H 1.52 0.81 -0.52

Frequencies (harmonic, cm-1): 38, 58, 125, 159, 176, 224, 244, 291, 342, 364, 378, 453, 494, 515, 561, 609, 644, 650, 660, 675, 813, 840, 886, 934, 937, 959, 965, 1026, 1052, 1096, 1161, 1182, 1223, 1247, 1277, 1322, 1387, 1419, 1440, 1460, 1484, 1665, 1798, 2252, 2258, 2263, 3024, 3060, 3098, 3103, 3477, 3576, 3734, 3768
Zero-point energy: 412 kJ/mol
Entropy at 298.15 K (vibrations below 60 cm^-1 counted as 60): 427.4 J/(mol K)
Rotational constants (GHz): 2.444, 0.799, 0.722

**N[C@@](O)([SiH3])CCO, C3H11NO2Si**

18
C3H11NO2Si
C -0.76 -0.20 0.24
H -0.96 2.10 -1.37
H 0.29 1.36 1.27
H 2.77 -1.09 -0.79
H -1.79 -0.36 1.97
H 1.67 0.90 -0.72
C 1.76 0.28 0.18
H 0.25 -1.81 -0.22
H -0.10 0.12 -2.44
O -0.66 -1.62 0.04
H -2.74 -0.33 0.65
H -2.44 0.26 -1.87
H 2.58 0.68 0.78
C 0.48 0.32 0.97
Si -1.08 0.62 -1.45
O 2.04 -1.07 -0.19
H 0.60 -0.27 1.88
N -1.91 0.08 1.07

Frequencies (harmonic, cm-1): 65, 162, 192, 208, 219, 255, 304, 321, 360, 376, 433, 517, 549, 623, 639, 669, 861, 880, 914, 933, 952, 963, 967, 1072, 1080, 1109, 1152, 1212, 1255, 1310, 1336, 1371, 1411, 1458, 1467, 1532, 1671, 2240, 2246, 2260, 3018, 3025, 3066, 3098, 3471, 3564, 3734, 3864
Zero-point energy: 385 kJ/mol
Entropy at 298.15 K (vibrations below 60 cm^-1 counted as 60): 388.3 J/(mol K)
Rotational constants (GHz): 2.756, 1.608, 1.399